**Calculated geometry (gas phase, Å, at the energy minimum)**

29
C11H14F3N
C -2.0718 -1.5326 0.1644
C 1.6499 0.5378 -1.0443
H -2.3048 0.3251 1.2340
H 2.2116 -2.9865 0.5854
H -2.6096 -1.2188 -0.7283
H -0.9890 -0.6733 1.8001
F -3.2415 1.2860 -0.8292
H -1.2690 -2.2061 -0.1294
C -0.8929 1.5643 -0.7072
H 3.1486 -1.6409 -0.0691
H 2.6467 0.1415 -1.1737
H 1.7800 -1.6899 2.5790
C -0.0160 2.1684 -1.6050
F -2.4540 3.2110 -1.3610
H 1.7968 -2.3225 -1.0004
C -1.4982 -0.3239 0.9057
H 0.9314 -0.1432 2.4456
C 0.7801 -0.0640 -0.1366
C 1.6528 -0.7993 1.9647
H -2.7628 -2.0800 0.8045
F -2.4858 2.6037 0.6975
H -0.3315 3.0360 -2.1623
N 1.1790 -1.1908 0.6419
H 1.9351 2.1004 -2.4857
C 2.1396 -2.0704 0.0007
C 1.2532 1.6435 -1.7833
C -0.5269 0.4310 0.0314
H 2.6144 -0.2702 1.9122
C -2.2652 2.1639 -0.5518
SMILES: CCc1c(N(C)C)cccc1C(F)(F)F

21
C8H11NO
H 2.9673 -1.1282 -1.9189
C 1.5707 -1.7184 -0.4064
H -2.0557 -0.8010 1.0040
C -1.3400 1.0125 1.9043
H 1.7732 0.9608 -2.4737
C 2.0577 -0.8720 -1.3945
C -1.5806 0.1237 0.6830
H -2.2731 0.6095 -0.0071
H -0.6950 0.5027 2.6184
H 0.0858 2.4682 -1.8832
N -0.4836 1.7938 -1.3996
H 2.0912 -2.6324 -0.1510
C 0.3985 -1.3727 0.2560
C 1.3902 0.3006 -1.7072
C 0.2128 0.6373 -1.0337
H -2.2775 1.2569 2.4030
O -0.1217 -2.1677 1.2428
H -1.0046 2.2268 -0.6562
H 0.4417 -2.9383 1.3371
C -0.3088 -0.2089 -0.0462
H -0.8486 1.9470 1.6292
SMILES: CCc1c(N)cccc1O

32
C15H16O
H -0.2098 -4.6274 -0.6825
C -0.5422 -2.0566 0.0168
C -1.8178 0.0898 -1.1819
H -1.9822 -3.2823 -1.0152
H 0.2965 1.9973 -2.1534
C -1.6289 -2.2824 -0.8196
H 0.7551 5.4264 0.3749
C 1.1589 -0.5866 1.1261
C -0.4198 2.3383 1.1336
H 2.4796 -0.0689 -0.5096
C 0.2026 2.4669 -1.1832
O 0.1544 -3.0582 0.6260
H 0.4060 -5.0213 0.9371
H 2.4376 -1.7951 -0.1380
H -3.1054 -1.3684 -2.0747
C 2.4277 -0.7979 0.2991
H -0.1489 4.1284 2.2795
H -0.8226 1.7743 1.9643
H 1.1350 -1.3038 1.9450
H -1.2925 -4.5432 0.7288
H 0.9708 4.3553 -1.8467
C -0.2973 1.7226 -0.1139
C -0.0430 3.6642 1.3089
C -0.7316 0.3171 -0.3275
H -2.3109 0.9345 -1.6427
H 3.3180 -0.6853 0.9172
C -0.2711 -4.3829 0.3794
C 0.5820 3.7937 -1.0090
C -2.2622 -1.1973 -1.4205
C 0.4618 4.3952 0.2381
H 1.1762 0.4096 1.5609
C -0.0762 -0.7561 0.2825
SMILES: CCc1c(OC)cccc1-c1ccccc1

30
C12H15F3
F 2.6253 -0.3400 -0.3567
H -2.1163 -2.2577 -2.4281
H 0.8856 2.6245 2.3280
H -2.4324 0.8398 -2.2458
C -1.7357 0.7532 -1.4228
C 0.2720 -0.1869 -0.4952
C 0.9876 0.4933 1.9058
C 1.5052 -1.0584 -0.5522
H -2.8231 2.1066 -0.1673
F 1.6843 -1.7042 -1.7051
F 1.4816 -2.0089 0.4001
C -1.0621 1.3515 0.7923
C 0.2413 0.0343 3.1583
C 1.6360 1.8608 2.1222
H -0.5463 0.7343 3.4367
C -1.9575 1.4653 -0.2567
C -1.0784 -2.2659 -2.7600
C -0.5496 -0.8374 -2.8843
H -1.1693 -0.2961 -3.5995
H 0.4573 -0.8414 -3.2877
H 1.7867 -0.2184 1.7377
H -0.2129 -0.9439 3.0060
H 2.1988 2.1677 1.2417
H -1.0315 -2.7781 -3.7200
C 0.0613 0.5318 0.6994
H -1.2326 1.9116 1.7008
C -0.6285 -0.0829 -1.5748
H 0.9342 -0.0363 3.9968
H -0.4999 -2.8415 -2.0406
H 2.3189 1.8231 2.9710
SMILES: CCc1cccc(C(C)C)c1C(F)(F)F